**Geometry, computed (isolated molecules, Å, at the energy minimum)**

O=COCC[C@@H]1CO1, C5H8O3:

Rotational constants (GHz): 5.830, 1.003, 0.969

16
O=COCC[C@@H]1CO1 C5H8O3
O -2.822 0.253 1.215
C -2.340 1.219 0.691
O -1.037 1.496 0.606
C -0.156 0.532 1.222
C 0.097 -0.645 0.301
C 0.786 -0.225 -0.963
C 1.823 -1.048 -1.577
O 2.169 0.115 -0.819
H -2.913 2.015 0.208
H 0.763 1.080 1.407
H -0.595 0.206 2.161
H -0.848 -1.139 0.073
H 0.731 -1.359 0.828
H 0.240 0.460 -1.603
H 2.012 -0.972 -2.639
H 2.089 -1.989 -1.111

NC(=O)C(=C=O)Cc1ccco1, C8H7NO3:

Rotational constants (GHz): 1.590, 0.641, 0.500

19
NC(=O)C(=C=O)Cc1ccco1 C8H7NO3
N 1.215 -0.621 2.129
C 0.510 -1.692 1.654
O 0.777 -2.843 1.956
C -0.642 -1.363 0.792
C -1.265 -2.429 0.305
O -1.831 -3.333 -0.136
C -1.190 0.021 0.495
C -0.445 0.781 -0.546
C -0.714 1.109 -1.833
C 0.421 1.843 -2.313
C 1.292 1.905 -1.281
O 0.782 1.265 -0.189
H 2.063 -0.871 2.609
H 1.236 0.229 1.591
H -1.206 0.593 1.425
H -2.223 -0.062 0.164
H -1.610 0.860 -2.374
H 0.564 2.266 -3.291
H 2.265 2.343 -1.157

C=C[C@@H](OC(=O)Cc1ccc(OC)cc1)C(C)C, C15H20O3:

Rotational constants (GHz): 0.692, 0.230, 0.206

38
C=C[C@@H](OC(=O)Cc1ccc(OC)cc1)C(C)C C15H20O3
C 0.332 4.581 -1.273
C 0.369 3.258 -1.140
C -0.366 2.527 -0.065
O -1.102 1.473 -0.733
C -2.165 0.987 -0.073
O -2.614 1.462 0.940
C -2.666 -0.275 -0.731
C -1.703 -1.395 -0.419
C -1.539 -1.831 0.901
C -0.621 -2.817 1.215
C 0.158 -3.394 0.209
O 1.029 -4.356 0.616
C 1.840 -4.945 -0.381
C 0.008 -2.972 -1.107
C -0.919 -1.972 -1.406
C 0.533 1.898 1.005
C 1.567 0.946 0.417
C 1.186 2.988 1.845
H -0.266 5.193 -0.610
H 0.896 5.087 -2.043
H 0.964 2.656 -1.816
H -1.082 3.191 0.419
H -2.728 -0.125 -1.807
H -3.658 -0.483 -0.337
H -2.133 -1.383 1.687
H -0.490 -3.158 2.232
H 1.235 -5.457 -1.131
H 2.468 -4.199 -0.871
H 2.467 -5.666 0.131
H 0.595 -3.403 -1.903
H -1.023 -1.642 -2.431
H -0.137 1.326 1.651
H 1.100 0.190 -0.214
H 2.097 0.434 1.219
H 2.308 1.486 -0.175
H 1.777 2.545 2.646
H 1.848 3.605 1.237
H 0.437 3.638 2.298

CN(C)C[SiH2]S(C)(=O)=O, C4H13NO2SSi:

Rotational constants (GHz): 2.000, 0.724, 0.671

22
CN(C)C[SiH2]S(C)(=O)=O C4H13NO2SSi
C 1.325 -0.985 1.679
N 0.831 -0.691 0.342
C 1.324 -1.681 -0.601
C 1.229 0.657 -0.070
Si 0.015 1.327 -1.322
S -1.872 1.610 -0.207
C -2.575 0.007 0.066
O -1.501 2.140 1.088
O -2.789 2.350 -1.042
H 1.012 -1.987 1.968
H 2.423 -0.935 1.732
H 0.908 -0.272 2.387
H 0.991 -2.671 -0.296
H 2.423 -1.684 -0.654
H 0.936 -1.480 -1.598
H 2.277 0.704 -0.404
H 1.136 1.328 0.787
H 0.333 2.688 -1.781
H -0.272 0.423 -2.450
H -1.837 -0.608 0.576
H -3.451 0.180 0.690
H -2.864 -0.419 -0.891

CC(C)c1nc(CO)co1, C7H11NO2:

Rotational constants (GHz): 2.662, 0.811, 0.667

21
CC(C)c1nc(CO)co1 C7H11NO2
C -0.927 1.826 -1.778
C 0.352 1.140 -1.293
C 1.208 2.083 -0.462
C 0.017 -0.087 -0.517
N 0.179 -0.321 0.744
C -0.321 -1.609 0.936
C -0.277 -2.219 2.293
O 1.031 -2.173 2.833
C -0.759 -2.081 -0.247
O -0.558 -1.111 -1.194
H -1.512 2.176 -0.927
H -0.674 2.687 -2.396
H -1.543 1.149 -2.365
H 0.917 0.814 -2.170
H 2.125 1.601 -0.131
H 0.664 2.409 0.423
H 1.467 2.960 -1.053
H -0.979 -1.696 2.949
H -0.569 -3.265 2.249
H 1.358 -1.281 2.684
H -1.198 -3.002 -0.578

COC[C@@H]1C[C@@]1(N)C(N)=O, C6H12N2O2:

Rotational constants (GHz): 2.001, 0.906, 0.868

22
COC[C@@H]1C[C@@]1(N)C(N)=O C6H12N2O2
C 2.332 -0.201 1.387
O 1.021 -0.105 1.904
C 0.337 1.049 1.441
C 0.057 1.020 -0.036
C -1.311 1.356 -0.538
C -0.845 -0.078 -0.560
N -1.409 -1.054 0.336
C -0.461 -0.585 -1.924
N -0.745 -1.887 -2.132
O 0.064 0.139 -2.756
H 2.910 0.697 1.626
H 2.331 -0.342 0.304
H 2.798 -1.061 1.857
H 0.912 1.947 1.694
H -0.594 1.077 2.004
H 0.866 1.280 -0.704
H -1.386 1.856 -1.491
H -2.066 1.596 0.198
H -2.319 -0.780 0.672
H -0.799 -1.217 1.126
H -1.174 -2.410 -1.390
H -0.519 -2.297 -3.018